# Computed conformers (gas phase, atoms numbered as in the SMILES, hydrogens last, ±0.1 kcal/mol)

## C=C[C@H](OC/C=C/N)B(O)O

conformer,shape,energy above the lowest (kcal/mol)
1,C1-C2-C3-O4 -129°; C2-C3-O4-C5 66°; C3-O4-C5-C6 67°; O4-C5-C6-C7 -113°; C6-C7-N8-H20 151°; hydrogen bond O11-H···O4 2.07 Å,0.00
2,C1-C2-C3-O4 -137°; C2-C3-O4-C5 68°; C3-O4-C5-C6 174°; O4-C5-C6-C7 111°; C6-C7-N8-H20 -150°; hydrogen bond O11-H···O4 2.11 Å,1.81
3,C1-C2-C3-O4 -135°; C2-C3-O4-C5 137°; C3-O4-C5-C6 173°; O4-C5-C6-C7 110°; C6-C7-N8-H20 -150°; hydrogen bond O11-H···O4 2.13 Å,5.32
4,C1-C2-C3-O4 -130°; C2-C3-O4-C5 68°; C3-O4-C5-C6 173°; O4-C5-C6-C7 116°; C6-C7-N8-H20 19°,8.85

## C=C[C@H](OC/C=C\N)B(O)O

conformer,shape,energy above the lowest (kcal/mol)
1,C1-C2-C3-O4 -137°; C2-C3-O4-C5 71°; C3-O4-C5-C6 71°; O4-C5-C6-C7 -103°; C6-C7-N8-H20 -14°; hydrogen bond O11-H···O4 2.08 Å,0.00
2,C1-C2-C3-O4 -133°; C2-C3-O4-C5 63°; C3-O4-C5-C6 60°; O4-C5-C6-C7 50°; C6-C7-N8-H20 -160°; hydrogen bond N8-H···O4 2.22 Å; hydrogen bond O10-H···O4 2.12 Å,0.82
3,C1-C2-C3-O4 -135°; C2-C3-O4-C5 66°; C3-O4-C5-C6 175°; O4-C5-C6-C7 -63°; C6-C7-N8-H20 29°; hydrogen bond O11-H···O4 2.11 Å,1.76
4,C1-C2-C3-O4 -131°; C2-C3-O4-C5 158°; C3-O4-C5-C6 -67°; O4-C5-C6-C7 -44°; C6-C7-N8-H20 24°; hydrogen bond N8-H···O4 2.14 Å; hydrogen bond O11-H···O4 2.22 Å,1.84

## C=C[C@H](OC/C=C\N)C(=C)C

conformer,shape,energy above the lowest (kcal/mol)
1,C1-C2-C3-O4 -121°; C2-C3-O4-C5 72°; C3-O4-C5-C6 65°; O4-C5-C6-C7 42°; C6-C7-N8-H20 -159°; hydrogen bond N8-H···O4 2.13 Å,0.00
2,C1-C2-C3-O4 -1°; C2-C3-O4-C5 171°; C3-O4-C5-C6 -180°; O4-C5-C6-C7 -42°; C6-C7-N8-H20 27°; hydrogen bond N8-H···O4 2.11 Å,0.53
3,C1-C2-C3-O4 -123°; C2-C3-O4-C5 68°; C3-O4-C5-C6 63°; O4-C5-C6-C7 44°; C6-C7-N8-H20 -158°; hydrogen bond N8-H···O4 2.14 Å,0.60
4,C1-C2-C3-O4 5°; C2-C3-O4-C5 161°; C3-O4-C5-C6 -65°; O4-C5-C6-C7 -45°; C6-C7-N8-H20 24°; hydrogen bond N8-H···O4 2.15 Å,1.40
5,C1-C2-C3-O4 -129°; C2-C3-O4-C5 172°; C3-O4-C5-C6 -178°; O4-C5-C6-C7 -41°; C6-C7-N8-H20 157°; hydrogen bond N8-H···O4 2.10 Å,1.86

## C=C[C@H](OC/C=C/N)P(C)C

conformer,shape,energy above the lowest (kcal/mol)
1,C1-C2-C3-O4 11°; C2-C3-O4-C5 85°; C3-O4-C5-C6 73°; O4-C5-C6-C7 -113°; C6-C7-N8-H20 19°,0.00
2,C1-C2-C3-O4 12°; C2-C3-O4-C5 83°; C3-O4-C5-C6 -172°; O4-C5-C6-C7 -113°; C6-C7-N8-H20 -150°,0.85
3,C1-C2-C3-O4 7°; C2-C3-O4-C5 109°; C3-O4-C5-C6 -64°; O4-C5-C6-C7 118°; C6-C7-N8-H20 150°,1.19
4,C1-C2-C3-O4 10°; C2-C3-O4-C5 82°; C3-O4-C5-C6 -169°; O4-C5-C6-C7 8°; C6-C7-N8-H20 148°,1.66
5,C1-C2-C3-O4 7°; C2-C3-O4-C5 153°; C3-O4-C5-C6 -71°; O4-C5-C6-C7 118°; C6-C7-N8-H20 18°,2.04

## C=C[C@H](OC/C=C\N)P(C)C

conformer,shape,energy above the lowest (kcal/mol)
1,C1-C2-C3-O4 15°; C2-C3-O4-C5 79°; C3-O4-C5-C6 72°; O4-C5-C6-C7 63°; C6-C7-N8-H20 -27°,0.00
2,C1-C2-C3-O4 12°; C2-C3-O4-C5 77°; C3-O4-C5-C6 60°; O4-C5-C6-C7 -103°; C6-C7-N8-H20 158°,0.07
3,C1-C2-C3-O4 17°; C2-C3-O4-C5 76°; C3-O4-C5-C6 178°; O4-C5-C6-C7 -65°; C6-C7-N8-H20 30°,0.55
4,C1-C2-C3-O4 17°; C2-C3-O4-C5 84°; C3-O4-C5-C6 -169°; O4-C5-C6-C7 100°; C6-C7-N8-H20 -158°,1.16
5,C1-C2-C3-O4 -130°; C2-C3-O4-C5 75°; C3-O4-C5-C6 -178°; O4-C5-C6-C7 -20°; C6-C7-N8-H20 152°; hydrogen bond N8-H···O4 2.05 Å,2.16

## C=C[C@H](OC/C=C/N)SC

conformer,shape,energy above the lowest (kcal/mol)
1,C1-C2-C3-O4 6°; C2-C3-O4-C5 166°; C3-O4-C5-C6 -176°; O4-C5-C6-C7 -117°; C6-C7-N8-H19 -19°,0.00
2,C1-C2-C3-O4 5°; C2-C3-O4-C5 164°; C3-O4-C5-C6 174°; O4-C5-C6-C7 110°; C6-C7-N8-H19 -18°,0.38
3,C1-C2-C3-O4 3°; C2-C3-O4-C5 160°; C3-O4-C5-C6 -78°; O4-C5-C6-C7 -15°; C6-C7-N8-H19 -148°,0.93
4,C1-C2-C3-O4 5°; C2-C3-O4-C5 165°; C3-O4-C5-C6 175°; O4-C5-C6-C7 1°; C6-C7-N8-H19 148°,1.37
5,C1-C2-C3-O4 -123°; C2-C3-O4-C5 77°; C3-O4-C5-C6 70°; O4-C5-C6-C7 -116°; C6-C7-N8-H19 19°,2.01